## Calculated deprotonation enthalpies (gas phase, 298.15 K, ±0.5 kcal/mol)

### CS(=O)(=O)CC(O)CC=O

ion formed: atom | deprotonation enthalpy (kcal/mol)
- CS(=O)(=O)CC(O)[CH-]C=O: C | 341.6
- CS(=O)(=O)CC([O-])CC=O: O | 349.8
- CS(=O)(=O)[CH-]C(O)CC=O: C | 355.5
- [CH2-]S(=O)(=O)CC(O)CC=O: C | 356.1

### CS(=O)(=O)CCCC=O

- CS(=O)(=O)CC[CH-]C=O: C | 348.8
- [CH2-]S(=O)(=O)CCCC=O: C | 362.5
- CS(=O)(=O)[CH-]CCC=O: C | 364.4

### CS(=O)C(CC=O)CCC(=O)O

- CS(=O)C(CC=O)CCC(=O)[O-]: O | 331.8
- CS(=O)C([CH-]C=O)CCC(=O)O: C | 343.3
- CS(=O)C(CC=O)C[CH-]C(=O)O: C | 351.5
- [CH2-]S(=O)C(CC=O)CCC(=O)O: C | 352.1
- CS(=O)[C-](CC=O)CCC(=O)O: C | 353.8

### CSC(CC=O)CC(F)(F)F

- CSC([CH-]C=O)CC(F)(F)F: C | 347.6